Calculated conformers (gas phase, atoms numbered as in the SMILES, hydrogens last, from a machine-learned potential, ±0.4 kJ/mol):

COC(C)(N)OC

conformer: shape, relative energy (kJ/mol)
1: C1-O2-C3-C4 179°; O2-C3-N5-H14 44°; O2-C3-O6-C7 -60°, 0.00
2: C1-O2-C3-C4 -62°; O2-C3-N5-H14 -49°; O2-C3-O6-C7 -177°, 3.33
3: C1-O2-C3-C4 147°; O2-C3-N5-H14 -177°; O2-C3-O6-C7 53°, 13.81
4: C1-O2-C3-C4 -172°; O2-C3-N5-H14 167°; O2-C3-O6-C7 165°, 14.50
5: C1-O2-C3-C4 14°; O2-C3-N5-H14 45°; O2-C3-O6-C7 53°, 18.86

COC(C)(OC)C(C)=O

1: C1-O2-C3-C4 -59°; O2-C3-O5-C6 60°; O2-C3-C7-C8 24°, 0.00
2: C1-O2-C3-C4 -49°; O2-C3-O5-C6 67°; O2-C3-C7-C8 76°, 5.24
3: C1-O2-C3-C4 -180°; O2-C3-O5-C6 63°; O2-C3-C7-C8 -53°, 8.67
4: C1-O2-C3-C4 176°; O2-C3-O5-C6 170°; O2-C3-C7-C8 -61°, 12.00

COC(C)(OC)C(C)C

1: C1-O2-C3-C4 -178°; O2-C3-O5-C6 -61°; O2-C3-C7-C8 51°, 0.00
2: C1-O2-C3-C4 -174°; O2-C3-O5-C6 -60°; O2-C3-C7-C8 -83°, 12.09
3: C1-O2-C3-C4 59°; O2-C3-O5-C6 -62°; O2-C3-C7-C8 -176°, 14.26
4: C1-O2-C3-C4 -20°; O2-C3-O5-C6 -51°; O2-C3-C7-C8 64°, 19.16

COC(C)(OC)C1CC1

1: C1-O2-C3-C4 -56°; O2-C3-O5-C6 62°; O2-C3-C7-C8 -27°, 0.00
2: C1-O2-C3-C4 -55°; O2-C3-O5-C6 63°; O2-C3-C7-C8 107°, 7.41
3: C1-O2-C3-C4 -51°; O2-C3-O5-C6 37°; O2-C3-C7-C8 -179°, 16.08
4: C1-O2-C3-C4 68°; O2-C3-O5-C6 -60°; O2-C3-C7-C8 -144°, 17.82

COC(C)(OC)C1CCC1

1: C1-O2-C3-C4 -175°; O2-C3-O5-C6 62°; O2-C3-C7-C8 -172°, 0.00
2: C1-O2-C3-C4 54°; O2-C3-O5-C6 -60°; O2-C3-C7-C8 173°, 2.91
3: C1-O2-C3-C4 178°; O2-C3-O5-C6 -61°; O2-C3-C7-C8 62°, 5.36
4: C1-O2-C3-C4 -176°; O2-C3-O5-C6 62°; O2-C3-C7-C8 84°, 7.94

COC(C)(OC)P(C)C

1: C1-O2-C3-C4 -54°; O2-C3-O5-C6 55°; O2-C3-P7-C8 73°, 0.00
2: C1-O2-C3-C4 -174°; O2-C3-O5-C6 62°; O2-C3-P7-C8 -169°, 1.29
3: C1-O2-C3-C4 -58°; O2-C3-O5-C6 -170°; O2-C3-P7-C8 -46°, 7.02
4: C1-O2-C3-C4 53°; O2-C3-O5-C6 -52°; O2-C3-P7-C8 156°, 7.61